Reaction thermochemistry, computed (gas phase, 298.15 K, machine-learned potential, ±0.8 kcal/mol):

reaction: reaction enthalpy (kcal/mol)
- CS(=O)(=O)c1cc(CO)ccn1 + O[N+](=O)[O-] ⇌ CS(=O)(=O)c1nccc(CO)c1[N+](=O)[O-] + O: -19.2
- CS(=O)(=O)c1cc(S)ccn1 + O[N+](=O)[O-] ⇌ CS(=O)(=O)c1cc(S)cc([N+](=O)[O-])n1 + O: -26.3